# Computed torsional energies (isolated molecules, the rest relaxed at each angle, atoms numbered as in the SMILES, hydrogens last, ±0.1 kcal/mol)

## C/N=N/CN(C)C

| N3-C4-N5-C6 angle (degrees) | relative energy (kcal/mol) |
| --- | --- |
| 0 | 7.7 |
| 30 | 3.5 |
| 60 | 0.0 |
| 90 | 2.0 |
| 120 | 3.7 |
| 150 | 1.9 |
| 180 | 1.4 |
| 210 | 1.9 |
| 240 | 3.7 |
| 270 | 2.0 |
| 300 | 0.0 |
| 330 | 3.5 |

## C[C@@H](CCl)N=O

| C1-C2-C3-Cl4 angle (degrees) | relative energy (kcal/mol) |
| --- | --- |
| 0 | 4.1 |
| 30 | 2.4 |
| 60 | 1.7 |
| 90 | 4.5 |
| 120 | 6.5 |
| 150 | 2.8 |
| 180 | 0.0 |
| 210 | 1.5 |
| 240 | 3.2 |
| 270 | 1.5 |
| 300 | 0.5 |
| 330 | 2.6 |

## C=Cc1ccc(C2CCC2)s1

| C1-C2-C3-C4 angle (degrees) | relative energy (kcal/mol) |
| --- | --- |
| 0 | 1.4 |
| 30 | 1.7 |
| 60 | 3.2 |
| 90 | 4.6 |
| 120 | 3.3 |
| 150 | 0.9 |
| 180 | 0.0 |
| 210 | 0.9 |
| 240 | 3.3 |
| 270 | 4.6 |
| 300 | 3.2 |
| 330 | 1.7 |